## Computed conformers (isolated molecules, atoms numbered as in the SMILES, hydrogens last, ±0.1 kcal/mol)

### C#CCON=O

conformer: shape, energy above the lowest (kcal/mol)
- 1: C2-C3-O4-N5 -89°; C3-O4-N5-O6 177°, 0.00
- 2: C2-C3-O4-N5 -178°; C3-O4-N5-O6 -180°, 1.06

9
C#CCON=O conformer 1, 0.00 kcal/mol
C -0.5338 -2.1477 0.1864
C -0.5700 -0.9630 -0.0250
C -0.6145 0.4756 -0.2707
O 0.6688 0.9944 -0.6352
N 1.3604 1.3755 0.5581
O 2.4356 1.7554 0.3079
H -0.4998 -3.1924 0.3715
H -0.9755 1.0001 0.6131
H -1.2713 0.7020 -1.1063

9
C#CCON=O conformer 2, 1.06 kcal/mol
C 0.7459 0.9648 -2.1007
C 0.5869 0.4310 -1.0342
C 0.4167 -0.2221 0.2543
O -0.9755 -0.1472 0.6073
N -1.1338 -0.7538 1.8840
O -2.2539 -0.7224 2.2202
H 0.8791 1.4375 -3.0419
H 0.7218 -1.2659 0.1944
H 1.0128 0.2781 1.0165

### CP(C)C[C@H](CC=O)C(C)(C)C

- 1: C1-P2-C4-C5 -77°; P2-C4-C5-C6 -51°; C4-C5-C6-C7 88°; C5-C6-C7-O8 29°; C4-C5-C9-C10 -51°, 0.00
- 2: C1-P2-C4-C5 -79°; P2-C4-C5-C6 -74°; C4-C5-C6-C7 149°; C5-C6-C7-O8 138°; C4-C5-C9-C10 -68°, 1.10
- 3: C1-P2-C4-C5 -177°; P2-C4-C5-C6 -143°; C4-C5-C6-C7 75°; C5-C6-C7-O8 9°; C4-C5-C9-C10 -49°, 2.04
- 4: C1-P2-C4-C5 99°; P2-C4-C5-C6 -58°; C4-C5-C6-C7 84°; C5-C6-C7-O8 -145°; C4-C5-C9-C10 -168°, 2.23
- 5: C1-P2-C4-C5 -61°; P2-C4-C5-C6 -91°; C4-C5-C6-C7 141°; C5-C6-C7-O8 -13°; C4-C5-C9-C10 -67°, 2.25